Reaction thermochemistry, computed (gas phase, 298.15 K, ±3 kJ/mol)

reaction	reaction enthalpy (kJ/mol)	Gibbs energy of reaction (kJ/mol)
Nc1ccccc1Cl + O[N+](=O)[O-] -> Nc1cccc([N+](=O)[O-])c1Cl + O	-99.4	-94.0
Nc1ccccc1N + O[N+](=O)[O-] -> Nc1cccc([N+](=O)[O-])c1N + O	-134.4	-128.7